**Vibrations, computed (isolated molecules, harmonic)**

CN(C)[C@](C)(COc1nc(NN)co1)c1nc[nH]n1, C10H17N7O2:

Vibrational wavenumbers, cm⁻¹: 25, 33, 38, 49, 83, 109, 114, 144, 149, 179, 230, 241, 246, 250, 270, 292, 323, 341, 365, 382, 395, 418, 432, 474, 499, 528, 545, 578, 612, 624, 678, 682, 707, 726, 761, 790, 821, 846, 873, 932, 957, 969, 989, 1000, 1000, 1022, 1042, 1070, 1075, 1102, 1120, 1130, 1138, 1165, 1181, 1188, 1193, 1201, 1244, 1284, 1294, 1306, 1330, 1333, 1350, 1367, 1391, 1412, 1435, 1446, 1470, 1476, 1484, 1486, 1489, 1494, 1503, 1508, 1513, 1525, 1529, 1544, 1647, 1668, 1694, 2957, 2989, 3054, 3091, 3092, 3104, 3130, 3143, 3153, 3158, 3173, 3269, 3312, 3457, 3568, 3585, 3680
Zero-point energy: 8.088 eV
Entropy at 298.15 K (vibrations below 60 cm^-1 counted as 60): 575.8 J/(mol K)
Rotational constants (GHz): 0.738, 0.219, 0.201

CO[C@](O)(CSC)C(C)(C)C, C8H18O2S:

Vibrational wavenumbers, cm⁻¹: 47, 70, 93, 120, 170, 196, 201, 216, 227, 246, 251, 274, 292, 329, 343, 354, 369, 413, 432, 493, 554, 561, 589, 725, 760, 773, 816, 857, 953, 956, 968, 972, 985, 1020, 1030, 1046, 1078, 1116, 1173, 1180, 1225, 1229, 1258, 1267, 1280, 1292, 1360, 1398, 1399, 1412, 1432, 1458, 1477, 1480, 1487, 1493, 1498, 1500, 1508, 1511, 1512, 1517, 1533, 3007, 3034, 3036, 3042, 3046, 3079, 3088, 3100, 3104, 3118, 3128, 3130, 3137, 3139, 3144, 3147, 3150, 3660
Zero-point energy: 6.947 eV
Entropy at 298.15 K (vibrations below 60 cm^-1 counted as 60): 484.7 J/(mol K)
Rotational constants (GHz): 1.310, 0.735, 0.595

O=C(CCF)[C@H](O)C(F)(F)F, C5H6F4O2:

Vibrational wavenumbers, cm⁻¹: 16, 32, 81, 102, 151, 220, 236, 282, 352, 368, 406, 451, 481, 533, 553, 619, 664, 755, 833, 896, 912, 956, 1065, 1092, 1142, 1159, 1200, 1217, 1253, 1271, 1284, 1313, 1382, 1392, 1418, 1446, 1480, 1524, 1774, 3052, 3076, 3082, 3137, 3156, 3699
Zero-point energy: 3.193 eV
Entropy at 298.15 K (vibrations below 60 cm^-1 counted as 60): 434.6 J/(mol K)
Rotational constants (GHz): 1.711, 0.712, 0.654

CC(=O)[C@H](O)Cl, C3H5ClO2:

Vibrational wavenumbers, cm⁻¹: 19, 110, 199, 293, 350, 434, 517, 551, 642, 719, 848, 987, 1044, 1152, 1203, 1280, 1327, 1404, 1465, 1480, 1483, 1781, 3054, 3128, 3133, 3173, 3678
Zero-point energy: 2.198 eV
Entropy at 298.15 K (vibrations below 60 cm^-1 counted as 60): 347.6 J/(mol K)
Rotational constants (GHz): 3.800, 2.445, 1.738

C[C@H]1COC(=O)[C@H]1S(C)(=O)=O, C6H10O4S:

Vibrational wavenumbers, cm⁻¹: 63, 94, 157, 164, 191, 211, 243, 263, 278, 310, 357, 410, 470, 492, 546, 598, 647, 703, 775, 804, 895, 900, 964, 976, 980, 988, 1071, 1090, 1133, 1177, 1193, 1212, 1230, 1242, 1282, 1357, 1358, 1368, 1376, 1418, 1431, 1454, 1460, 1502, 1514, 1526, 1833, 3045, 3051, 3066, 3086, 3118, 3128, 3148, 3152, 3169, 3194
Zero-point energy: 4.517 eV
Entropy at 298.15 K (vibrations below 60 cm^-1 counted as 60): 427.0 J/(mol K)
Rotational constants (GHz): 1.333, 1.077, 0.732